**Bond strengths, calculated (isolated molecules, 298.15 K, some bonds left out, ±0.03 eV)**

CC(=O)NCNC(=O)C(CS(C)(=O)=O)C(C)(C)C:

{"bond": "N-H", "radicals_formed": "CC(=O)NC[N]C(=O)C(CS(C)(=O)=O)C(C)(C)C + hydrogen atom ([H])", "bond_dissociation_enthalpy_ev": 4.814}
{"bond": "N-H", "radicals_formed": "CC(=O)[N]CNC(=O)C(CS(C)(=O)=O)C(C)(C)C + hydrogen atom ([H])", "bond_dissociation_enthalpy_ev": 4.766}
{"bond": "C-H", "radicals_formed": "[CH2]S(=O)(=O)CC(C(=O)NCNC(C)=O)C(C)(C)C + hydrogen atom ([H])", "bond_dissociation_enthalpy_ev": 4.537}
{"bond": "C-N", "radicals_formed": "CC(=O)NC[NH] + CC(C)(C)C([C]=O)CS(C)(=O)=O", "bond_dissociation_enthalpy_ev": 4.455}
{"bond": "C-H", "radicals_formed": "[CH2]C(C)(C)C(CS(C)(=O)=O)C(=O)NCNC(C)=O + hydrogen atom ([H])", "bond_dissociation_enthalpy_ev": 4.399}
{"bond": "C-H", "radicals_formed": "CC(=O)NCNC(=O)C([CH]S(C)(=O)=O)C(C)(C)C + hydrogen atom ([H])", "bond_dissociation_enthalpy_ev": 4.370}
{"bond": "C-N", "radicals_formed": "acetyl radical (C[C]=O) + CC(C)(C)C(CS(C)(=O)=O)C(=O)NC[NH]", "bond_dissociation_enthalpy_ev": 4.331}
{"bond": "C-H", "radicals_formed": "[CH2]C(=O)NCNC(=O)C(CS(C)(=O)=O)C(C)(C)C + hydrogen atom ([H])", "bond_dissociation_enthalpy_ev": 4.294}
{"bond": "C-N", "radicals_formed": "[CH2]NC(C)=O + CC(C)(C)C(CS(C)(=O)=O)C([NH])=O", "bond_dissociation_enthalpy_ev": 4.200}
{"bond": "C-N", "radicals_formed": "CC([NH])=O + [CH2]NC(=O)C(CS(C)(=O)=O)C(C)(C)C", "bond_dissociation_enthalpy_ev": 4.132}
{"bond": "C-H", "radicals_formed": "CC(=O)N[CH]NC(=O)C(CS(C)(=O)=O)C(C)(C)C + hydrogen atom ([H])", "bond_dissociation_enthalpy_ev": 4.073}
{"bond": "C-C", "radicals_formed": "methyl radical ([CH3]) + CC(C)(C)C(CS(C)(=O)=O)C(=O)NCN[C]=O", "bond_dissociation_enthalpy_ev": 3.913}
{"bond": "C-C", "radicals_formed": "CC(=O)NCNC(=O)[CH]C(C)(C)C + [CH2]S(C)(=O)=O", "bond_dissociation_enthalpy_ev": 3.848}
{"bond": "C-C", "radicals_formed": "CC(=O)NCN[C]=O + CC(C)(C)[CH]CS(C)(=O)=O", "bond_dissociation_enthalpy_ev": 3.809}
{"bond": "C-C", "radicals_formed": "C[C](C)C(CS(C)(=O)=O)C(=O)NCNC(C)=O + methyl radical ([CH3])", "bond_dissociation_enthalpy_ev": 3.720}
{"bond": "C-C", "radicals_formed": "CC(=O)NCNC(=O)[CH]CS(C)(=O)=O + tert-butyl radical (C[C](C)C)", "bond_dissociation_enthalpy_ev": 3.475}
{"bond": "C-S", "radicals_formed": "[CH2]C(C(=O)NCNC(C)=O)C(C)(C)C + C[S](=O)=O", "bond_dissociation_enthalpy_ev": 3.206}
{"bond": "C-S", "radicals_formed": "CC(=O)NCNC(=O)C(C[S](=O)=O)C(C)(C)C + methyl radical ([CH3])", "bond_dissociation_enthalpy_ev": 3.143}

CC(=O)NCNC(=O)C(S)COC(C)=O:

{"bond": "N-H", "radicals_formed": "CC(=O)NC[N]C(=O)C(S)COC(C)=O + hydrogen atom ([H])", "bond_dissociation_enthalpy_ev": 4.806}
{"bond": "N-H", "radicals_formed": "CC(=O)[N]CNC(=O)C(S)COC(C)=O + hydrogen atom ([H])", "bond_dissociation_enthalpy_ev": 4.725}
{"bond": "C-N", "radicals_formed": "CC(=O)NC[NH] + CC(=O)OCC(S)[C]=O", "bond_dissociation_enthalpy_ev": 4.360}
{"bond": "C-H", "radicals_formed": "[CH2]C(=O)NCNC(=O)C(S)COC(C)=O + hydrogen atom ([H])", "bond_dissociation_enthalpy_ev": 4.292}
{"bond": "C-N", "radicals_formed": "acetyl radical (C[C]=O) + CC(=O)OCC(S)C(=O)NC[NH]", "bond_dissociation_enthalpy_ev": 4.282}
{"bond": "C-H", "radicals_formed": "[CH2]C(=O)OCC(S)C(=O)NCNC(C)=O + hydrogen atom ([H])", "bond_dissociation_enthalpy_ev": 4.275}
{"bond": "C-O", "radicals_formed": "CC(=O)NCNC(=O)C(S)C[O] + acetyl radical (C[C]=O)", "bond_dissociation_enthalpy_ev": 4.264}
{"bond": "C-H", "radicals_formed": "CC(=O)NCNC(=O)C(S)[CH]OC(C)=O + hydrogen atom ([H])", "bond_dissociation_enthalpy_ev": 4.261}
{"bond": "C-C", "radicals_formed": "CC(=O)NCNC(=O)C(S)CO[C]=O + methyl radical ([CH3])", "bond_dissociation_enthalpy_ev": 4.129}
{"bond": "C-N", "radicals_formed": "[CH2]NC(C)=O + CC(=O)OCC(S)C([NH])=O", "bond_dissociation_enthalpy_ev": 4.085}
{"bond": "C-N", "radicals_formed": "CC([NH])=O + [CH2]NC(=O)C(S)COC(C)=O", "bond_dissociation_enthalpy_ev": 3.999}
{"bond": "C-H", "radicals_formed": "CC(=O)N[CH]NC(=O)C(S)COC(C)=O + hydrogen atom ([H])", "bond_dissociation_enthalpy_ev": 3.948}
{"bond": "C-C", "radicals_formed": "methyl radical ([CH3]) + CC(=O)OCC(S)C(=O)NCN[C]=O", "bond_dissociation_enthalpy_ev": 3.825}
{"bond": "S-H", "radicals_formed": "CC(=O)NCNC(=O)C([S])COC(C)=O + hydrogen atom ([H])", "bond_dissociation_enthalpy_ev": 3.819}
{"bond": "C-O", "radicals_formed": "[CH2]C(S)C(=O)NCNC(C)=O + CC([O])=O", "bond_dissociation_enthalpy_ev": 3.784}
{"bond": "C-H", "radicals_formed": "CC(=O)NCNC(=O)[C](S)COC(C)=O + hydrogen atom ([H])", "bond_dissociation_enthalpy_ev": 3.724}
{"bond": "C-C", "radicals_formed": "CC(=O)NCN[C]=O + CC(=O)OC[CH]S", "bond_dissociation_enthalpy_ev": 3.487}
{"bond": "C-C", "radicals_formed": "CC(=O)NCNC(=O)[CH]S + [CH2]OC(C)=O", "bond_dissociation_enthalpy_ev": 3.193}
{"bond": "C-S", "radicals_formed": "CC(=O)NCNC(=O)[CH]COC(C)=O + sulfanyl radical ([SH])", "bond_dissociation_enthalpy_ev": 2.998}

CC(=O)OC(CC(C)(C)C)C(=O)NCBr:

{"bond": "N-H", "radicals_formed": "CC(=O)OC(CC(C)(C)C)C(=O)[N]CBr + hydrogen atom ([H])", "bond_dissociation_enthalpy_ev": 4.788}
{"bond": "C-H", "radicals_formed": "[CH2]C(C)(C)CC(OC(C)=O)C(=O)NCBr + hydrogen atom ([H])", "bond_dissociation_enthalpy_ev": 4.405}
{"bond": "C-H", "radicals_formed": "CC(=O)OC([CH]C(C)(C)C)C(=O)NCBr + hydrogen atom ([H])", "bond_dissociation_enthalpy_ev": 4.332}
{"bond": "C-H", "radicals_formed": "[CH2]C(=O)OC(CC(C)(C)C)C(=O)NCBr + hydrogen atom ([H])", "bond_dissociation_enthalpy_ev": 4.278}
{"bond": "C-N", "radicals_formed": "CC(=O)OC([C]=O)CC(C)(C)C + [NH]CBr", "bond_dissociation_enthalpy_ev": 4.257}
{"bond": "C-O", "radicals_formed": "acetyl radical (C[C]=O) + CC(C)(C)CC([O])C(=O)NCBr", "bond_dissociation_enthalpy_ev": 4.221}
{"bond": "C-N", "radicals_formed": "CC(=O)OC(CC(C)(C)C)C([NH])=O + [CH2]Br", "bond_dissociation_enthalpy_ev": 4.203}
{"bond": "C-H", "radicals_formed": "CC(=O)OC(CC(C)(C)C)C(=O)N[CH]Br + hydrogen atom ([H])", "bond_dissociation_enthalpy_ev": 4.137}
{"bond": "C-C", "radicals_formed": "methyl radical ([CH3]) + CC(C)(C)CC(O[C]=O)C(=O)NCBr", "bond_dissociation_enthalpy_ev": 4.128}
{"bond": "C-H", "radicals_formed": "CC(=O)O[C](CC(C)(C)C)C(=O)NCBr + hydrogen atom ([H])", "bond_dissociation_enthalpy_ev": 3.921}
{"bond": "C-C", "radicals_formed": "[CH2]C(OC(C)=O)C(=O)NCBr + tert-butyl radical (C[C](C)C)", "bond_dissociation_enthalpy_ev": 3.754}
{"bond": "C-C", "radicals_formed": "CC(=O)O[CH]CC(C)(C)C + O=[C]NCBr", "bond_dissociation_enthalpy_ev": 3.736}
{"bond": "C-C", "radicals_formed": "C[C](C)CC(OC(C)=O)C(=O)NCBr + methyl radical ([CH3])", "bond_dissociation_enthalpy_ev": 3.680}
{"bond": "C-C", "radicals_formed": "CC(=O)O[CH]C(=O)NCBr + [CH2]C(C)(C)C", "bond_dissociation_enthalpy_ev": 3.599}
{"bond": "C-O", "radicals_formed": "CC([O])=O + CC(C)(C)C[CH]C(=O)NCBr", "bond_dissociation_enthalpy_ev": 3.507}
{"bond": "C-Br", "radicals_formed": "[CH2]NC(=O)C(CC(C)(C)C)OC(C)=O + bromine atom ([Br])", "bond_dissociation_enthalpy_ev": 2.760}

CC(=O)OC(CC1CC1)C(=O)NC[N+](=O)[O-]:

{"bond": "N-H", "radicals_formed": "CC(=O)OC(CC1CC1)C(=O)[N]C[N+](=O)[O-] + hydrogen atom ([H])", "bond_dissociation_enthalpy_ev": 4.918}
{"bond": "C-H", "radicals_formed": "CC(=O)OC(CC1[CH]C1)C(=O)NC[N+](=O)[O-] + hydrogen atom ([H])", "bond_dissociation_enthalpy_ev": 4.718}
{"bond": "C-H", "radicals_formed": "CC(=O)OC(C[C]1CC1)C(=O)NC[N+](=O)[O-] + hydrogen atom ([H])", "bond_dissociation_enthalpy_ev": 4.603}
{"bond": "C-C", "radicals_formed": "[CH2]C(OC(C)=O)C(=O)NC[N+](=O)[O-] + [CH]1CC1", "bond_dissociation_enthalpy_ev": 4.360}
{"bond": "C-O", "radicals_formed": "acetyl radical (C[C]=O) + [O]C(CC1CC1)C(=O)NC[N+](=O)[O-]", "bond_dissociation_enthalpy_ev": 4.311}
{"bond": "C-N", "radicals_formed": "CC(=O)OC(CC1CC1)C([NH])=O + [CH2][N+](=O)[O-]", "bond_dissociation_enthalpy_ev": 4.302}
{"bond": "C-H", "radicals_formed": "[CH2]C(=O)OC(CC1CC1)C(=O)NC[N+](=O)[O-] + hydrogen atom ([H])", "bond_dissociation_enthalpy_ev": 4.294}
{"bond": "C-N", "radicals_formed": "CC(=O)OC([C]=O)CC1CC1 + [NH]C[N+](=O)[O-]", "bond_dissociation_enthalpy_ev": 4.291}
{"bond": "C-H", "radicals_formed": "CC(=O)OC([CH]C1CC1)C(=O)NC[N+](=O)[O-] + hydrogen atom ([H])", "bond_dissociation_enthalpy_ev": 4.283}
{"bond": "C-C", "radicals_formed": "methyl radical ([CH3]) + O=[C]OC(CC1CC1)C(=O)NC[N+](=O)[O-]", "bond_dissociation_enthalpy_ev": 4.211}
{"bond": "C-H", "radicals_formed": "CC(=O)O[C](CC1CC1)C(=O)NC[N+](=O)[O-] + hydrogen atom ([H])", "bond_dissociation_enthalpy_ev": 4.088}
{"bond": "C-C", "radicals_formed": "CC(=O)O[CH]CC1CC1 + O=[C]NC[N+](=O)[O-]", "bond_dissociation_enthalpy_ev": 3.933}
{"bond": "C-H", "radicals_formed": "CC(=O)OC(CC1CC1)C(=O)N[CH][N+](=O)[O-] + hydrogen atom ([H])", "bond_dissociation_enthalpy_ev": 3.903}
{"bond": "C-O", "radicals_formed": "CC([O])=O + O=C([CH]CC1CC1)NC[N+](=O)[O-]", "bond_dissociation_enthalpy_ev": 3.668}
{"bond": "C-C", "radicals_formed": "CC(=O)O[CH]C(=O)NC[N+](=O)[O-] + [CH2]C1CC1", "bond_dissociation_enthalpy_ev": 3.590}
{"bond": "C-N", "radicals_formed": "[CH2]NC(=O)C(CC1CC1)OC(C)=O + O=[N+][O-]", "bond_dissociation_enthalpy_ev": 2.421}

CC(=O)OC(CC=O)C(=O)NCF:

{"bond": "N-H", "radicals_formed": "CC(=O)OC(CC=O)C(=O)[N]CF + hydrogen atom ([H])", "bond_dissociation_enthalpy_ev": 4.832}
{"bond": "C-F", "radicals_formed": "[CH2]NC(=O)C(CC=O)OC(C)=O + fluorine atom ([F])", "bond_dissociation_enthalpy_ev": 4.740}
{"bond": "C-N", "radicals_formed": "CC(=O)OC(CC=O)C([NH])=O + [CH2]F", "bond_dissociation_enthalpy_ev": 4.475}
{"bond": "C-N", "radicals_formed": "CC(=O)OC([C]=O)CC=O + [NH]CF", "bond_dissociation_enthalpy_ev": 4.323}
{"bond": "C-H", "radicals_formed": "CC(=O)OC(CC=O)C(=O)N[CH]F + hydrogen atom ([H])", "bond_dissociation_enthalpy_ev": 4.291}
{"bond": "C-H", "radicals_formed": "[CH2]C(=O)OC(CC=O)C(=O)NCF + hydrogen atom ([H])", "bond_dissociation_enthalpy_ev": 4.287}
{"bond": "C-O", "radicals_formed": "acetyl radical (C[C]=O) + [O]C(CC=O)C(=O)NCF", "bond_dissociation_enthalpy_ev": 4.257}
{"bond": "C-C", "radicals_formed": "methyl radical ([CH3]) + O=[C]OC(CC=O)C(=O)NCF", "bond_dissociation_enthalpy_ev": 4.154}
{"bond": "C-H", "radicals_formed": "CC(=O)O[C](CC=O)C(=O)NCF + hydrogen atom ([H])", "bond_dissociation_enthalpy_ev": 3.987}
{"bond": "C-H", "radicals_formed": "CC(=O)OC([CH]C=O)C(=O)NCF + hydrogen atom ([H])", "bond_dissociation_enthalpy_ev": 3.971}
{"bond": "C-H", "radicals_formed": "CC(=O)OC(C[C]=O)C(=O)NCF + hydrogen atom ([H])", "bond_dissociation_enthalpy_ev": 3.909}
{"bond": "C-C", "radicals_formed": "CC(=O)O[CH]CC=O + O=[C]NCF", "bond_dissociation_enthalpy_ev": 3.807}
{"bond": "C-C", "radicals_formed": "[CH2]C(OC(C)=O)C(=O)NCF + formyl radical ([CH]=O)", "bond_dissociation_enthalpy_ev": 3.687}
{"bond": "C-O", "radicals_formed": "CC([O])=O + O=CC[CH]C(=O)NCF", "bond_dissociation_enthalpy_ev": 3.672}
{"bond": "C-C", "radicals_formed": "CC(=O)O[CH]C(=O)NCF + [CH2]C=O", "bond_dissociation_enthalpy_ev": 3.344}

CC(=O)OC(CCN)C(=O)NCCO:

{"bond": "N-H", "radicals_formed": "CC(=O)OC(CCN)C(=O)[N]CCO + hydrogen atom ([H])", "bond_dissociation_enthalpy_ev": 4.756}
{"bond": "O-H", "radicals_formed": "CC(=O)OC(CCN)C(=O)NCC[O] + hydrogen atom ([H])", "bond_dissociation_enthalpy_ev": 4.609}
{"bond": "N-H", "radicals_formed": "CC(=O)OC(CC[NH])C(=O)NCCO + hydrogen atom ([H])", "bond_dissociation_enthalpy_ev": 4.340}
{"bond": "C-N", "radicals_formed": "CC(=O)OC(CCN)C([NH])=O + [CH2]CO", "bond_dissociation_enthalpy_ev": 4.310}
{"bond": "C-N", "radicals_formed": "CC(=O)OC([C]=O)CCN + [NH]CCO", "bond_dissociation_enthalpy_ev": 4.307}
{"bond": "C-H", "radicals_formed": "CC(=O)OC([CH]CN)C(=O)NCCO + hydrogen atom ([H])", "bond_dissociation_enthalpy_ev": 4.286}
{"bond": "C-H", "radicals_formed": "[CH2]C(=O)OC(CCN)C(=O)NCCO + hydrogen atom ([H])", "bond_dissociation_enthalpy_ev": 4.247}
{"bond": "C-O", "radicals_formed": "[CH2]CNC(=O)C(CCN)OC(C)=O + hydroxyl radical ([OH])", "bond_dissociation_enthalpy_ev": 4.199}
{"bond": "C-H", "radicals_formed": "CC(=O)OC(CCN)C(=O)N[CH]CO + hydrogen atom ([H])", "bond_dissociation_enthalpy_ev": 4.157}
{"bond": "C-O", "radicals_formed": "acetyl radical (C[C]=O) + NCCC([O])C(=O)NCCO", "bond_dissociation_enthalpy_ev": 4.120}
{"bond": "C-C", "radicals_formed": "methyl radical ([CH3]) + NCCC(O[C]=O)C(=O)NCCO", "bond_dissociation_enthalpy_ev": 4.108}
{"bond": "C-H", "radicals_formed": "CC(=O)OC(CCN)C(=O)NC[CH]O + hydrogen atom ([H])", "bond_dissociation_enthalpy_ev": 4.008}
{"bond": "C-H", "radicals_formed": "CC(=O)O[C](CCN)C(=O)NCCO + hydrogen atom ([H])", "bond_dissociation_enthalpy_ev": 3.984}
{"bond": "C-H", "radicals_formed": "CC(=O)OC(C[CH]N)C(=O)NCCO + hydrogen atom ([H])", "bond_dissociation_enthalpy_ev": 3.977}
{"bond": "C-C", "radicals_formed": "CC(=O)O[CH]CCN + O=[C]NCCO", "bond_dissociation_enthalpy_ev": 3.784}
{"bond": "C-N", "radicals_formed": "[CH2]CC(OC(C)=O)C(=O)NCCO + amino radical ([NH2])", "bond_dissociation_enthalpy_ev": 3.720}
{"bond": "C-C", "radicals_formed": "CC(=O)O[CH]C(=O)NCCO + [CH2]CN", "bond_dissociation_enthalpy_ev": 3.677}
{"bond": "C-C", "radicals_formed": "[CH2]C(OC(C)=O)C(=O)NCCO + [CH2]N", "bond_dissociation_enthalpy_ev": 3.640}
{"bond": "C-O", "radicals_formed": "CC([O])=O + NCC[CH]C(=O)NCCO", "bond_dissociation_enthalpy_ev": 3.639}
{"bond": "C-C", "radicals_formed": "[CH2]NC(=O)C(CCN)OC(C)=O + [CH2]O", "bond_dissociation_enthalpy_ev": 3.566}

CC(=O)OC(CCO)C(=O)NCC#N:

{"bond": "C-C", "radicals_formed": "[CH2]NC(=O)C(CCO)OC(C)=O + [C]#N", "bond_dissociation_enthalpy_ev": 4.756}
{"bond": "N-H", "radicals_formed": "CC(=O)OC(CCO)C(=O)[N]CC#N + hydrogen atom ([H])", "bond_dissociation_enthalpy_ev": 4.725}
{"bond": "O-H", "radicals_formed": "CC(=O)OC(CC[O])C(=O)NCC#N + hydrogen atom ([H])", "bond_dissociation_enthalpy_ev": 4.603}
{"bond": "C-H", "radicals_formed": "CC(=O)OC([CH]CO)C(=O)NCC#N + hydrogen atom ([H])", "bond_dissociation_enthalpy_ev": 4.314}
{"bond": "C-N", "radicals_formed": "CC(=O)OC([C]=O)CCO + N#CC[NH]", "bond_dissociation_enthalpy_ev": 4.295}
{"bond": "C-H", "radicals_formed": "[CH2]C(=O)OC(CCO)C(=O)NCC#N + hydrogen atom ([H])", "bond_dissociation_enthalpy_ev": 4.283}
{"bond": "C-O", "radicals_formed": "acetyl radical (C[C]=O) + N#CCNC(=O)C([O])CCO", "bond_dissociation_enthalpy_ev": 4.269}
{"bond": "C-H", "radicals_formed": "CC(=O)O[C](CCO)C(=O)NCC#N + hydrogen atom ([H])", "bond_dissociation_enthalpy_ev": 4.142}
{"bond": "C-C", "radicals_formed": "methyl radical ([CH3]) + N#CCNC(=O)C(CCO)O[C]=O", "bond_dissociation_enthalpy_ev": 4.128}
{"bond": "C-O", "radicals_formed": "[CH2]CC(OC(C)=O)C(=O)NCC#N + hydroxyl radical ([OH])", "bond_dissociation_enthalpy_ev": 4.121}
{"bond": "C-H", "radicals_formed": "CC(=O)OC(C[CH]O)C(=O)NCC#N + hydrogen atom ([H])", "bond_dissociation_enthalpy_ev": 4.089}
{"bond": "C-C", "radicals_formed": "[CH2]C(OC(C)=O)C(=O)NCC#N + [CH2]O", "bond_dissociation_enthalpy_ev": 3.878}
{"bond": "C-C", "radicals_formed": "CC(=O)O[CH]CCO + N#CCN[C]=O", "bond_dissociation_enthalpy_ev": 3.845}
{"bond": "C-N", "radicals_formed": "CC(=O)OC(CCO)C([NH])=O + [CH2]C#N", "bond_dissociation_enthalpy_ev": 3.806}
{"bond": "C-C", "radicals_formed": "CC(=O)O[CH]C(=O)NCC#N + [CH2]CO", "bond_dissociation_enthalpy_ev": 3.715}
{"bond": "C-H", "radicals_formed": "CC(=O)OC(CCO)C(=O)N[CH]C#N + hydrogen atom ([H])", "bond_dissociation_enthalpy_ev": 3.696}
{"bond": "C-O", "radicals_formed": "CC([O])=O + N#CCNC(=O)[CH]CCO", "bond_dissociation_enthalpy_ev": 3.665}

CC(=O)OC(CN)C(=O)NCC(F)(F)F:

{"bond": "C-F", "radicals_formed": "CC(=O)OC(CN)C(=O)NC[C](F)F + fluorine atom ([F])", "bond_dissociation_enthalpy_ev": 5.555}
{"bond": "N-H", "radicals_formed": "CC(=O)OC(CN)C(=O)[N]CC(F)(F)F + hydrogen atom ([H])", "bond_dissociation_enthalpy_ev": 4.753}
{"bond": "N-H", "radicals_formed": "CC(=O)OC(C[NH])C(=O)NCC(F)(F)F + hydrogen atom ([H])", "bond_dissociation_enthalpy_ev": 4.450}
{"bond": "C-N", "radicals_formed": "CC(=O)OC([C]=O)CN + [NH]CC(F)(F)F", "bond_dissociation_enthalpy_ev": 4.336}
{"bond": "C-H", "radicals_formed": "[CH2]C(=O)OC(CN)C(=O)NCC(F)(F)F + hydrogen atom ([H])", "bond_dissociation_enthalpy_ev": 4.309}
{"bond": "C-N", "radicals_formed": "CC(=O)OC(CN)C([NH])=O + [CH2]C(F)(F)F", "bond_dissociation_enthalpy_ev": 4.299}
{"bond": "C-H", "radicals_formed": "CC(=O)OC(CN)C(=O)N[CH]C(F)(F)F + hydrogen atom ([H])", "bond_dissociation_enthalpy_ev": 4.146}
{"bond": "C-O", "radicals_formed": "acetyl radical (C[C]=O) + NCC([O])C(=O)NCC(F)(F)F", "bond_dissociation_enthalpy_ev": 4.136}
{"bond": "C-C", "radicals_formed": "methyl radical ([CH3]) + NCC(O[C]=O)C(=O)NCC(F)(F)F", "bond_dissociation_enthalpy_ev": 4.119}
{"bond": "C-H", "radicals_formed": "CC(=O)O[C](CN)C(=O)NCC(F)(F)F + hydrogen atom ([H])", "bond_dissociation_enthalpy_ev": 4.061}
{"bond": "C-C", "radicals_formed": "[CH2]NC(=O)C(CN)OC(C)=O + F[C](F)F", "bond_dissociation_enthalpy_ev": 4.029}
{"bond": "C-H", "radicals_formed": "CC(=O)OC([CH]N)C(=O)NCC(F)(F)F + hydrogen atom ([H])", "bond_dissociation_enthalpy_ev": 4.002}
{"bond": "C-C", "radicals_formed": "CC(=O)O[CH]CN + O=[C]NCC(F)(F)F", "bond_dissociation_enthalpy_ev": 3.895}
{"bond": "C-N", "radicals_formed": "[CH2]C(OC(C)=O)C(=O)NCC(F)(F)F + amino radical ([NH2])", "bond_dissociation_enthalpy_ev": 3.829}
{"bond": "C-O", "radicals_formed": "CC([O])=O + NC[CH]C(=O)NCC(F)(F)F", "bond_dissociation_enthalpy_ev": 3.630}
{"bond": "C-C", "radicals_formed": "CC(=O)O[CH]C(=O)NCC(F)(F)F + [CH2]N", "bond_dissociation_enthalpy_ev": 3.390}